Computed reaction enthalpies from bond strengths (isolated molecules, 298.15 K, bond dissociation enthalpies in kcal/mol, from a machine-learned potential, ±0.6 kcal/mol):

O=C(CCCO)CC1CCC1 + OO (hydrogen peroxide) → O=C(O)CC1CCC1 (carboxymethylcyclobutane) + OCCCO: ΔH -69.6 kcal/mol
  broken: C-C in O=C(CCCO)CC1CCC1 85.5, O-O in OO (hydrogen peroxide) 50.1
  formed: C-O in O=C(O)CC1CCC1 (carboxymethylcyclobutane) 109.3, C-O in OCCCO 95.9

Cc1cccc(C(=O)NCBr)c1 + C (methane) → CCNC(=O)c1cccc(C)c1 + Br (hydrogen bromide): ΔH -1.7 kcal/mol
  broken: C-Br in Cc1cccc(C(=O)NCBr)c1 64.0, C-H in C (methane) 104.7
  formed: C-C in CCNC(=O)c1cccc(C)c1 83.2, Br-H in Br (hydrogen bromide) 87.2

O=CCOc1cccc(Cc2ccccc2)c1 + OO (hydrogen peroxide) → O=C(O)COc1cccc(Cc2ccccc2)c1 + O (water): ΔH -88.1 kcal/mol
  broken: C-H in O=CCOc1cccc(Cc2ccccc2)c1 89.6, O-O in OO (hydrogen peroxide) 50.1
  formed: C-O in O=C(O)COc1cccc(Cc2ccccc2)c1 109.2, H-O in O (water) 118.6